**Calculated bonds broken and formed (isolated molecules, 298.15 K, bond dissociation enthalpies in kJ/mol, ±2 kJ/mol)**

CC(C)(C)C1COC(C(F)F)O1 + F -> CF + CC(C)C1COC(C(F)F)O1
Broken: C-C in CC(C)(C)C1COC(C(F)F)O1 365.9, F-H in F 570.3
Formed: C-F in CF 461.5, C-H in CC(C)C1COC(C(F)F)O1 408.9
ΔH = 936.2 - 870.4 = 65.8 kJ/mol

O=C1NC(CCl)C1C1CCC1 + O -> OC1CCC1 + O=C1CC(CCl)N1
Broken: C-C in O=C1NC(CCl)C1C1CCC1 389.9, O-H in O 496.4
Formed: C-O in OC1CCC1 408.9, C-H in O=C1CC(CCl)N1 425.2
ΔH = 886.3 - 834.1 = 52.2 kJ/mol